Distorted molecules, calculated positions (Å) and forces (meV/Å, ±9). Atoms in the order of the SMILES, hydrogens last

CP(C)COC(=O)OCP(C)C

Energy above the relaxed shape: 1790 meV

atom x y z Fx Fy Fz
C1 0.945 1.519 3.302 -2730 -1350 -4054
P2 0.871 2.842 2.049 958 967 -851
C3 -0.798 2.714 1.334 295 -555 902
C4 1.858 2.070 0.653 1024 -315 1423
O5 1.333 0.729 0.292 1365 659 970
C6 0.704 0.728 -0.812 -4361 1334 -5507
O7 0.391 1.704 -1.576 1599 -2971 2762
O8 0.181 -0.538 -1.120 3198 1704 4382
C9 -0.645 -0.696 -2.180 -2184 39 125
P10 -1.287 -2.419 -2.162 -428 -105 -2435
C11 0.274 -3.291 -2.084 -1621 -2863 2636
C12 -1.906 -2.625 -0.513 -1944 3192 -736
H13 0.227 1.699 4.020 -979 544 1953
H14 0.584 0.598 2.773 253 469 465
H15 1.889 1.310 3.585 2997 -227 1440
H16 -1.052 1.714 1.107 -104 -1414 -319
H17 -1.502 2.980 2.097 -478 669 272
H18 -0.922 3.248 0.424 31 879 -485
H19 1.910 2.733 -0.223 -164 -501 324
H20 2.901 1.876 1.071 -1313 165 -710
H21 -0.078 -0.444 -3.009 610 37 -2338
H22 -1.483 0.008 -2.136 -62 -64 -12
H23 0.153 -4.420 -1.979 -362 1334 51
H24 0.858 -3.236 -2.891 2000 744 -3486
H25 0.862 -2.999 -1.258 651 473 1126
H26 -2.271 -3.573 -0.368 -456 -2304 502
H27 -2.816 -1.946 -0.447 937 -712 -34
H28 -1.225 -2.262 0.180 1266 176 1633

C=C/C=C(/C#N)C(=O)S

Energy above the relaxed shape: 8444 meV

atom x y z Fx Fy Fz
C1 0.439 -1.566 2.174 5383 -15187 17243
C2 -0.078 -0.796 1.555 -7439 15632 -17774
C3 0.619 -0.548 0.210 2764 -2584 2838
C4 0.211 0.264 -0.743 7142 -2166 -3899
C5 1.198 0.380 -1.896 1367 21 -576
N6 1.986 0.591 -2.747 -1499 -480 1463
C7 -0.751 1.046 -1.092 -14076 5937 3474
O8 -1.980 1.163 -0.058 5645 -724 -4101
S9 -1.275 2.031 -2.529 8875 -5146 -3447
H10 1.334 -2.090 1.988 703 -549 219
H11 -0.322 -1.720 3.131 2863 -761 -1466
H12 -0.975 -0.255 1.466 -1300 428 1223
H13 1.725 -1.162 0.073 -3365 1963 215
H14 -2.161 2.531 -2.020 -7065 3617 4588

N#CCC[C@@](N)(O)C#N

Energy above the relaxed shape: 6009 meV

atom x y z Fx Fy Fz
N1 -1.826 3.283 0.647 -16836 36770 18077
C2 -1.471 2.476 0.267 17200 -35188 -18846
C3 -0.769 1.446 -0.455 -1577 -3178 -2612
C4 -0.386 0.426 0.602 6630 -611 -1083
C5 0.286 -0.910 -0.051 3767 2508 1188
N6 0.878 -1.972 0.733 -6675 -1083 3030
O7 -0.531 -1.444 -0.899 -4083 -1466 -2738
C8 1.499 -0.470 -0.788 5490 4503 -5154
N9 2.359 0.047 -1.523 -4853 -3170 4371
H10 -1.576 0.856 -1.130 1554 1475 1387
H11 0.057 1.673 -1.259 -1425 272 2191
H12 -1.143 0.059 1.171 -2345 -489 1804
H13 0.546 0.863 1.240 -2478 -928 -1009
H14 0.067 -2.022 1.559 2558 -771 -2325
H15 1.621 -1.703 1.263 2923 1274 1517
H16 -0.219 -2.296 -1.219 152 83 203

COC(=O)c1cccc([SiH3])c1

Energy above the relaxed shape: 1186 meV

atom x y z Fx Fy Fz
C1 -3.025 2.319 0.758 -810 -1745 -3864
O2 -1.862 1.608 0.292 300 -1937 1806
C3 -1.581 0.496 1.074 -2427 24 2562
O4 -2.293 0.147 2.088 2699 1574 -4093
C5 -0.369 -0.240 0.621 -2320 -1990 3673
C6 -0.064 -1.439 1.351 331 1167 207
C7 1.054 -2.141 0.988 -340 2714 -2276
C8 1.834 -1.693 -0.151 -2390 -599 2010
C9 1.472 -0.656 -0.940 -1130 2059 493
Si10 2.488 -0.057 -2.435 -244 -1417 1067
C11 0.342 0.114 -0.409 2438 910 -5068
H12 -3.062 3.092 0.018 -303 777 -49
H13 -3.925 1.676 0.594 727 544 663
H14 -2.897 2.675 1.698 181 817 2793
H15 -0.631 -1.592 2.263 -45 -452 -280
H16 1.358 -2.981 1.475 757 -2093 1382
H17 2.647 -2.276 -0.329 2371 -1486 -852
H18 3.749 0.428 -1.890 396 132 -85
H19 2.715 -1.252 -3.308 -1 459 68
H20 1.786 1.011 -3.079 -410 550 -498
H21 -0.006 0.946 -1.025 221 -8 342

CC(C)[C@@H]1C(=O)OC[C@@H]1Cc1ccccc1

Energy above the relaxed shape: 2374 meV

atom x y z Fx Fy Fz
C1 -2.045 -3.550 -0.072 -228 4666 2969
C2 -1.661 -2.021 0.128 992 -2565 -4522
C3 -2.689 -1.204 -0.638 1153 1457 8
C4 -0.216 -1.811 -0.516 -1818 -693 516
C5 0.917 -2.503 0.256 -1186 85 -1854
O6 0.909 -3.553 0.810 -256 -988 1115
O7 2.021 -1.843 0.026 1536 2449 -920
C8 1.727 -0.594 -0.848 1416 -2476 -106
C9 0.270 -0.365 -0.588 1101 -1123 1256
C10 0.109 0.367 0.752 -1060 2798 -2879
C11 0.632 1.826 0.636 432 -2045 743
C12 -0.032 2.746 -0.126 -786 2234 -1548
C13 0.543 4.073 -0.236 -1318 -1837 167
C14 1.719 4.353 0.424 -1980 3669 -2529
C15 2.312 3.399 1.121 6525 2986 3590
C16 1.849 2.205 1.275 -1610 -6689 1184
H17 -1.435 -4.140 0.449 2881 -2251 1704
H18 -2.954 -3.684 0.403 -2301 -265 332
H19 -2.028 -3.743 -1.030 -270 -1279 -4887
H20 -1.608 -1.901 1.130 -43 1073 3120
H21 -2.671 -1.435 -1.715 71 -123 381
H22 -2.424 -0.116 -0.553 -568 -784 -95
H23 -3.683 -1.366 -0.274 -553 -11 244
H24 -0.255 -2.304 -1.544 222 717 1102
H25 1.977 -0.927 -1.896 -419 399 1011
H26 2.474 0.124 -0.521 -331 189 63
H27 -0.165 0.122 -1.392 -932 1272 -1340
H28 -0.945 0.447 0.934 -582 -122 431
H29 0.561 -0.165 1.495 1280 -1262 2111
H30 -1.001 2.570 -0.728 1656 -75 1291
H31 -0.030 4.814 -0.772 231 154 -113
H32 2.079 5.390 0.329 151 -744 292
H33 3.300 3.668 1.734 -2105 -510 -1532
H34 2.426 1.401 1.909 -1300 1692 -1304

C[S@@](=O)C/C(O)=C\F

Energy above the relaxed shape: 1104 meV

atom x y z Fx Fy Fz
C1 0.895 -0.096 -1.785 517 2450 3648
S2 -0.737 0.551 -1.408 -1516 -1923 -1244
O3 -1.626 -0.716 -1.479 885 1775 183
C4 -0.587 1.005 0.323 -1733 319 816
C5 -0.280 -0.170 1.170 -8085 -829 -4770
O6 -1.301 -1.156 1.128 1902 871 3031
C7 0.758 -0.350 1.804 4021 -4030 4551
F8 1.646 0.553 1.881 3164 3277 112
H9 1.577 0.777 -1.572 -358 -977 -494
H10 0.908 -0.387 -2.765 2 -758 -2360
H11 1.098 -0.876 -1.059 73 -280 -184
H12 0.197 1.750 0.382 -169 441 83
H13 -1.667 1.389 0.621 2302 -455 -724
H14 -1.644 -1.244 0.266 -427 135 -2149
H15 1.027 -1.196 2.443 -579 -17 -498